**Computed electron affinities of radicals (isolated molecules, 298.15 K, machine-learned potential, ±2 kJ/mol)**

radical: anion; electron affinity (kJ/mol)
- [C]#CC1CC(=O)N(O)C1: [C-]#CC1CC(=O)N(O)C1; 331.8
- C#CC1[CH]C(=O)N(O)C1: C#CC1[CH-]C(=O)N(O)C1; 215.8
- C#CC1CC(=O)N([O])C1: C#CC1CC(=O)N([O-])C1; 172.8
- [C]#CC1CNC(=O)C1: [C-]#CC1CNC(=O)C1; 318.5
- C#CC1C[N]C(=O)C1: C#CC1C[N-]C(=O)C1; 273.8
- C#CC1[CH]C(=O)NC1: C#CC1[CH-]C(=O)NC1; 169.9
- [C]#CN1CC(F)CC1=O: [C-]#CN1CC(F)CC1=O; 285.0
- C#CN1CC(F)[CH]C1=O: C#CN1CC(F)[CH-]C1=O; 248.9
- [C]#CN1CC(O)CC1=O: [C-]#CN1CC(O)CC1=O; 283.4
- C#CN1CC([O])CC1=O: C#CN1CC([O-])CC1=O; 267.1
- C#CN1CC(O)[CH]C1=O: C#CN1CC(O)[CH-]C1=O; 235.4
- [C]#CN1CCCC1=O: [C-]#CN1CCCC1=O; 267.2
- C#CN1CC[CH]C1=O: C#CN1CC[CH-]C1=O; 177.4
- C=CC1[CH]C(=O)N(C)C1: C=CC1[CH-]C(=O)N(C)C1; 159.2
- C=CC1[CH]C(=O)N(N)C1: C=CC1[CH-]C(=O)N(N)C1; 175.1
- C=CC1CC(=O)N([NH])C1: C=CC1CC(=O)N([NH-])C1; 96.0
- C=CC1[CH]C(=O)N(O)C1: C=CC1[CH-]C(=O)N(O)C1; 203.9
- C=CC1CC(=O)N([O])C1: C=CC1CC(=O)N([O-])C1; 161.1
- C=CN1CC(C)[CH]C1=O: C=CN1CC(C)[CH-]C1=O; 174.6
- C=CN1CC(F)[CH]C1=O: C=CN1CC(F)[CH-]C1=O; 236.6
- C=CN1CC([O])CC1=O: C=CN1CC([O-])CC1=O; 254.4
- C=CN1CC(O)[CH]C1=O: C=CN1CC(O)[CH-]C1=O; 223.2
- [CH2]C(=O)C1CNC(=O)C1: [CH2-]C(=O)C1CNC(=O)C1; 227.2
- CC(=O)[C]1CNC(=O)C1: CC(=O)[C-]1CNC(=O)C1; 190.2
- CC(=O)C1C[N]C(=O)C1: CC(=O)C1C[N-]C(=O)C1; 287.8
- CC(=O)C1[CH]C(=O)NC1: CC(=O)C1[CH-]C(=O)NC1; 185.7